**Conformers (calculated, isolated molecules, atoms numbered as in the SMILES, hydrogens last, ±0.004 eV)**

COc1ccc(/C=C/C=C/C=C\[SiH3])cc1

conformer  shape                                                                        ΔE (eV)
1          C1-O2-C3-C4 -1°; C5-C6-C7-C8 178°; C7-C8-C9-C10 180°; C9-C10-C11-C12 -179°   0.000
2          C1-O2-C3-C4 -1°; C5-C6-C7-C8 2°; C7-C8-C9-C10 -180°; C9-C10-C11-C12 -180°    0.007
3          C1-O2-C3-C4 179°; C5-C6-C7-C8 11°; C7-C8-C9-C10 24°; C9-C10-C11-C12 180°     0.141
4          C1-O2-C3-C4 -178°; C5-C6-C7-C8 17°; C7-C8-C9-C10 30°; C9-C10-C11-C12 -179°   0.148
5          C1-O2-C3-C4 -180°; C5-C6-C7-C8 -168°; C7-C8-C9-C10 24°; C9-C10-C11-C12 179°  0.150

COc1ccc(/C=C/C=C\C=C/[SiH3])cc1

conformer  shape                                                                         ΔE (eV)
1          C1-O2-C3-C4 179°; C5-C6-C7-C8 -2°; C7-C8-C9-C10 -180°; C9-C10-C11-C12 -180°   0.000
2          C1-O2-C3-C4 -179°; C5-C6-C7-C8 177°; C7-C8-C9-C10 -180°; C9-C10-C11-C12 180°  0.008
3          C1-O2-C3-C4 1°; C5-C6-C7-C8 176°; C7-C8-C9-C10 -175°; C9-C10-C11-C12 50°      0.091
4          C1-O2-C3-C4 180°; C5-C6-C7-C8 174°; C7-C8-C9-C10 -175°; C9-C10-C11-C12 50°    0.098

COc1ccc(/C=C/C=C\C=C\[SiH3])cc1

conformer  shape                                                                           ΔE (eV)
1          C1-O2-C3-C4 -179°; C5-C6-C7-C8 -173°; C7-C8-C9-C10 -179°; C9-C10-C11-C12 -180°  0.000
2          C1-O2-C3-C4 -179°; C5-C6-C7-C8 -171°; C7-C8-C9-C10 -179°; C9-C10-C11-C12 -180°  0.001
3          C1-O2-C3-C4 180°; C5-C6-C7-C8 -169°; C7-C8-C9-C10 -179°; C9-C10-C11-C12 179°    0.001
4          C1-O2-C3-C4 0°; C5-C6-C7-C8 179°; C7-C8-C9-C10 176°; C9-C10-C11-C12 -40°        0.126
5          C1-O2-C3-C4 -179°; C5-C6-C7-C8 3°; C7-C8-C9-C10 -175°; C9-C10-C11-C12 38°       0.127

CP(C)/C=C/C=C/C=C\Br

conformer  shape                                                   ΔE (eV)
1          C1-P2-C4-C5 -128°; C4-C5-C6-C7 -180°; C6-C7-C8-C9 180°  0.000
2          C1-P2-C4-C5 51°; C4-C5-C6-C7 180°; C6-C7-C8-C9 180°     0.120
3          C1-P2-C4-C5 128°; C4-C5-C6-C7 26°; C6-C7-C8-C9 -179°    0.126
4          C1-P2-C4-C5 127°; C4-C5-C6-C7 5°; C6-C7-C8-C9 -180°     0.132
5          C1-P2-C4-C5 128°; C4-C5-C6-C7 -179°; C6-C7-C8-C9 16°    0.172

CP(C)/C=C/C=C\C=C\Br

conformer  shape                                                  ΔE (eV)
1          C1-P2-C4-C5 131°; C4-C5-C6-C7 -179°; C6-C7-C8-C9 180°  0.000
2          C1-P2-C4-C5 -127°; C4-C5-C6-C7 -42°; C6-C7-C8-C9 174°  0.122
3          C1-P2-C4-C5 130°; C4-C5-C6-C7 -174°; C6-C7-C8-C9 42°   0.133

CP(C)/C=C/C=C/C=C/C1CC1

conformer  shape                                                                       ΔE (eV)
1          C1-P2-C4-C5 -134°; C4-C5-C6-C7 179°; C6-C7-C8-C9 179°; C8-C9-C10-C11 86°    0.000
2          C1-P2-C4-C5 -18°; C4-C5-C6-C7 -178°; C6-C7-C8-C9 -179°; C8-C9-C10-C11 -40°  0.028
3          C1-P2-C4-C5 -128°; C4-C5-C6-C7 -25°; C6-C7-C8-C9 179°; C8-C9-C10-C11 -16°   0.133
4          C1-P2-C4-C5 -129°; C4-C5-C6-C7 -180°; C6-C7-C8-C9 -28°; C8-C9-C10-C11 89°   0.146